**Computed conformers of CS(=O)(=O)[C@@H]1CC[C@@H](C(F)(F)F)C1 (isolated molecules, atoms numbered as in the SMILES, hydrogens last, ±0.1 kcal/mol)**

{"conformer": "1", "shape": "C1-S2-C5-C6 -174°; C7-C8-C9-F10 -62°", "delta_e_kcal_per_mol": 0.00}
{"conformer": "2", "shape": "C1-S2-C5-C6 -63°; C7-C8-C9-F10 58°", "delta_e_kcal_per_mol": 0.08}
{"conformer": "3", "shape": "C1-S2-C5-C6 -178°; C7-C8-C9-F10 61°", "delta_e_kcal_per_mol": 0.26}
{"conformer": "4", "shape": "C1-S2-C5-C6 66°; C7-C8-C9-F10 -61°", "delta_e_kcal_per_mol": 1.82}
{"conformer": "5", "shape": "C1-S2-C5-C6 57°; C7-C8-C9-F10 -58°", "delta_e_kcal_per_mol": 2.18}